**Conformers of N[C@H]1CC[C@@H](C=O)C[C@@]1(CC(=O)c1nnsn1)C(F)(F)F (calculated, gas phase, atoms numbered as in the SMILES, hydrogens last, ±0.4 kJ/mol)**

conformer	shape	energy above the lowest (kJ/mol)
1	H22-N1-C2-C3 51°; C4-C5-C6-O7 -1°; C8-C9-C10-C11 49°; C9-C10-C11-O12 -67°; C10-C11-C13-N14 -176°; N1 on C2 axial; C6 on C5 equatorial; C10 on C9 axial; C18 on C9 equatorial	0.0
2	H22-N1-C2-C3 173°; C4-C5-C6-O7 120°; C8-C9-C10-C11 48°; C9-C10-C11-O12 -69°; C10-C11-C13-N14 -175°; N1 on C2 axial; C6 on C5 equatorial; C10 on C9 axial; C18 on C9 equatorial	2.3
3	H22-N1-C2-C3 55°; C4-C5-C6-O7 126°; C8-C9-C10-C11 -177°; C9-C10-C11-O12 76°; C10-C11-C13-N14 165°; N1 on C2 axial; C6 on C5 equatorial; C10 on C9 axial; C18 on C9 equatorial	3.2
4	H22-N1-C2-C3 172°; C4-C5-C6-O7 -103°; C8-C9-C10-C11 52°; C9-C10-C11-O12 -67°; C10-C11-C13-N14 -175°; N1 on C2 axial; C6 on C5 equatorial; C10 on C9 axial; C18 on C9 equatorial	5.2
5	H22-N1-C2-C3 65°; C4-C5-C6-O7 2°; C8-C9-C10-C11 48°; C9-C10-C11-O12 -66°; C10-C11-C13-N14 -175°; N1 on C2 axial; C6 on C5 equatorial; C10 on C9 axial; C18 on C9 equatorial	6.7